**Conformers, computed (gas phase, atoms numbered as in the SMILES, hydrogens last, machine-learned potential, ±0.004 eV)**

N=C(CC1CC1)c1ccc(F)cc1

conformer: shape, energy above the lowest (eV)
1: N1-C2-C3-C4 -5°; C2-C3-C4-C5 151°; N1-C2-C7-C8 -176°, 0.000
2: N1-C2-C3-C4 107°; C2-C3-C4-C5 -80°; N1-C2-C7-C8 170°, 0.048
3: N1-C2-C3-C4 116°; C2-C3-C4-C5 -146°; N1-C2-C7-C8 -34°, 0.075
4: N1-C2-C3-C4 97°; C2-C3-C4-C5 160°; N1-C2-C7-C8 158°, 0.082

CC(C)n1nnc(Oc2cccc(Nc3ccsn3)c2N)n1

1: C1-C2-N4-N5 76°; N6-C7-O8-C9 14°; C7-O8-C9-C10 -111°; C12-C13-N14-C15 101°; C13-N14-C15-C16 22°, 0.000
2: C1-C2-N4-N5 -119°; N6-C7-O8-C9 10°; C7-O8-C9-C10 111°; C12-C13-N14-C15 3°; C13-N14-C15-C16 176°, 0.006
3: C1-C2-N4-N5 -121°; N6-C7-O8-C9 21°; C7-O8-C9-C10 107°; C12-C13-N14-C15 98°; C13-N14-C15-C16 27°; hydrogen bond N21-H···N6 2.30 Å, 0.021
4: C1-C2-N4-N5 -120°; N6-C7-O8-C9 23°; C7-O8-C9-C10 54°; C12-C13-N14-C15 -20°; C13-N14-C15-C16 -39°, 0.022
5: C1-C2-N4-N5 -117°; N6-C7-O8-C9 0°; C7-O8-C9-C10 -80°; C12-C13-N14-C15 -2°; C13-N14-C15-C16 165°, 0.051